Isomers, computed (isolated molecules, 298.15 K, ±0.2 kcal/mol)

C10H21N:

isomer,ΔH relative to the lowest isomer listed (kcal/mol)
C/N=C(\CC(C)C)C(C)(C)C,0.0
C/N=C(/CC(C)C)C(C)(C)C,5.2

C11H18O2:

isomer,ΔH relative to the lowest isomer listed (kcal/mol)
COC[C@H]1CC[C@H](C2CCC2)C1=O,0.0
COC[C@H]1CC[C@@H](C2CCC2)C1=O,0.4

C6H10O2S:

isomer,ΔH relative to the lowest isomer listed (kcal/mol)
CS/C=C\[C@H](O)[C@H]1CO1,0.0
CS/C=C\[C@H](O)[C@@H]1CO1,0.5
CS/C=C/[C@H](O)[C@H]1CO1,0.5
CS/C=C/[C@H](O)[C@@H]1CO1,1.2

C16H25N3O3:

isomer,ΔH relative to the lowest isomer listed (kcal/mol)
CC[C@](C)([C@H](N)NO)[C@]1(C(=O)O)Cc2[nH]ccc2[C@@H]2CC[C@@H]21,0.0
CC[C@](C)([C@@H](N)NO)[C@]1(C(=O)O)Cc2[nH]ccc2[C@H]2CC[C@H]21,3.4
CC[C@](C)([C@H](N)NO)[C@@]1(C(=O)O)Cc2[nH]ccc2[C@H]2CC[C@@H]21,10.6
CC[C@](C)([C@H](N)NO)[C@@]1(C(=O)O)Cc2[nH]ccc2[C@@H]2CC[C@H]21,15.4

C7H8BN7O4S:

isomer,ΔH relative to the lowest isomer listed (kcal/mol)
O=C(Cn1nnnc1/C(=N/O)B(O)O)Nc1nccs1,0.0
O=C(Cn1nnnc1/C(=N\O)B(O)O)Nc1nccs1,3.4

C8H10:

isomer,ΔH relative to the lowest isomer listed (kcal/mol)
C#C[C@H]1C[C@@H]1CC=C,0.0
C#C[C@H]1C[C@H]1CC=C,0.0

C7H14FN11O2:

isomer,ΔH relative to the lowest isomer listed (kcal/mol)
C[C@]1(N(N)C(N)=O)N[C@H](NO)N[C@H]1/C(F)=N\c1nnn[nH]1,0.0
C[C@]1(N(N)C(N)=O)N[C@H](NO)N[C@@H]1/C(F)=N\c1nnn[nH]1,4.1
C[C@]1(N(N)C(N)=O)N[C@H](NO)N[C@@H]1/C(F)=N/c1nnn[nH]1,4.8
C[C@]1(N(N)C(N)=O)N[C@@H](NO)N[C@H]1/C(F)=N/c1nnn[nH]1,5.3

C7H9BrOS:

isomer,ΔH relative to the lowest isomer listed (kcal/mol)
C[S@](=O)/C=C/C=C/C=C\Br,0.0
C[S@](=O)/C=C/C=C/C=C/Br,0.3
C[S@](=O)/C=C/C=C\C=C/Br,1.2
C[S@](=O)/C=C/C=C\C=C\Br,1.7